Conformers, calculated (gas phase, atoms numbered as in the SMILES, hydrogens last, ±0.4 kJ/mol):

OCc1ccc2cccc(Cl)c2c1

conformer: shape | ΔE (kJ/mol)
1: H14-O1-C2-C3 -57°; O1-C2-C3-C4 -55° | 0.0
2: H14-O1-C2-C3 180°; O1-C2-C3-C4 -177° | 4.8
3: H14-O1-C2-C3 172°; O1-C2-C3-C4 -44° | 4.9

FC(F)(F)O[C@]12CC[C@H](Oc3ccnc4onnc34)N[C@@H]1CCS2

1: F1-C2-O5-C6 -34°; C2-O5-C6-C7 -55°; C8-C9-O10-C11 171°; C9-O10-C11-C12 168°; O5 on C6 axial; S24 on C6 equatorial; O10 on C9 equatorial; C22 on C21 equatorial | 0.0
2: F1-C2-O5-C6 -155°; C2-O5-C6-C7 -56°; C8-C9-O10-C11 162°; C9-O10-C11-C12 6°; O5 on C6 axial; S24 on C6 equatorial; O10 on C9 equatorial; C22 on C21 equatorial | 7.6
3: F1-C2-O5-C6 -35°; C2-O5-C6-C7 -54°; C8-C9-O10-C11 161°; C9-O10-C11-C12 -177°; O5 on C6 axial; S24 on C6 equatorial; O10 on C9 equatorial; C22 on C21 equatorial | 12.3
4: F1-C2-O5-C6 87°; C2-O5-C6-C7 -54°; C8-C9-O10-C11 84°; C9-O10-C11-C12 178°; O5 on C6 axial; S24 on C6 equatorial; O10 on C9 equatorial; C22 on C21 equatorial | 18.7

FC(F)(F)O[C@]12CC[C@@H](Oc3ccnc4onnc34)N[C@H]1CCS2

1: F1-C2-O5-C6 82°; C2-O5-C6-C7 -48°; C8-C9-O10-C11 -173°; C9-O10-C11-C12 -168°; O5 on C6 equatorial; S24 on C6 axial; O10 on C9 equatorial; C22 on C21 equatorial | 0.0
2: F1-C2-O5-C6 -159°; C2-O5-C6-C7 -47°; C8-C9-O10-C11 -162°; C9-O10-C11-C12 176°; O5 on C6 equatorial; S24 on C6 axial; O10 on C9 equatorial; C22 on C21 equatorial | 5.8
3: F1-C2-O5-C6 -40°; C2-O5-C6-C7 -47°; C8-C9-O10-C11 -164°; C9-O10-C11-C12 -6°; O5 on C6 equatorial; S24 on C6 axial; O10 on C9 equatorial; C22 on C21 equatorial | 6.9
4: F1-C2-O5-C6 165°; C2-O5-C6-C7 39°; C8-C9-O10-C11 -172°; C9-O10-C11-C12 -169°; O5 on C6 equatorial; S24 on C6 axial; O10 on C9 equatorial; C22 on C21 equatorial | 7.0
5: F1-C2-O5-C6 -161°; C2-O5-C6-C7 -47°; C8-C9-O10-C11 -80°; C9-O10-C11-C12 178°; O5 on C6 equatorial; S24 on C6 axial; O10 on C9 equatorial; C22 on C21 equatorial | 8.5

C=CO[C@H](/C=C\c1ccco1)OC(F)(F)F

1: C1-C2-O3-C4 -5°; C2-O3-C4-C5 -165°; O3-C4-C5-C6 136°; C5-C6-C7-C8 179°; O3-C4-O12-C13 -156° | 0.0
2: C1-C2-O3-C4 -178°; C2-O3-C4-C5 -171°; O3-C4-C5-C6 131°; C5-C6-C7-C8 177°; O3-C4-O12-C13 -140° | 0.8
3: C1-C2-O3-C4 5°; C2-O3-C4-C5 -86°; O3-C4-C5-C6 131°; C5-C6-C7-C8 -178°; O3-C4-O12-C13 -92° | 1.1
4: C1-C2-O3-C4 -159°; C2-O3-C4-C5 61°; O3-C4-C5-C6 135°; C5-C6-C7-C8 -178°; O3-C4-O12-C13 -84° | 5.9

CCCN(C)C(C)=O

1: C1-C2-C3-N4 -61°; C2-C3-N4-C5 -63°; C3-N4-C6-C7 11° | 0.0
2: C1-C2-C3-N4 60°; C2-C3-N4-C5 66°; C3-N4-C6-C7 176° | 0.4
3: C1-C2-C3-N4 179°; C2-C3-N4-C5 81°; C3-N4-C6-C7 175° | 0.7
4: C1-C2-C3-N4 180°; C2-C3-N4-C5 -77°; C3-N4-C6-C7 9° | 1.0

N#C[C@H](F)CC(F)F

1: C2-C3-C5-C6 -178°; C3-C5-C6-F7 179° | 0.0
2: C2-C3-C5-C6 -61°; C3-C5-C6-F7 -59° | 2.6
3: C2-C3-C5-C6 -165°; C3-C5-C6-F7 -61° | 6.9
4: C2-C3-C5-C6 -76°; C3-C5-C6-F7 61° | 8.0
5: C2-C3-C5-C6 -172°; C3-C5-C6-F7 172° | 10.2